Bond strengths, computed (gas phase, 298.15 K, ±0.6 kcal/mol)

COP(C)(=O)OCc1ccc(C)cc1

bond	radicals formed	bond dissociation enthalpy (kcal/mol)
C-O	COP(C)([O])=O + [CH2]c1ccc(C)cc1	80.8
C-H	COP(C)(=O)O[CH]c1ccc(C)cc1 + hydrogen atom ([H])	87.1
C-H	[CH2]c1ccc(COP(C)(=O)OC)cc1 + hydrogen atom ([H])	89.4
C-O	methyl radical ([CH3]) + Cc1ccc(COP(C)([O])=O)cc1	91.3
C-P	CO[P](=O)OCc1ccc(C)cc1 + methyl radical ([CH3])	95.0
C-H	[CH2]OP(C)(=O)OCc1ccc(C)cc1 + hydrogen atom ([H])	100.1
C-C	COP(C)(=O)OCc1cc[c]cc1 + methyl radical ([CH3])	103.4
C-C	[CH2]OP(C)(=O)OC + Cc1cc[c]cc1	103.8
C-H	[CH2]P(=O)(OC)OCc1ccc(C)cc1 + hydrogen atom ([H])	103.8
O-P	methoxy radical (C[O]) + Cc1ccc(CO[P](C)=O)cc1	111.2
O-P	CO[P](C)=O + Cc1ccc(C[O])cc1	112.1
C-H	COP(C)(=O)OCc1c[c]c(C)cc1 + hydrogen atom ([H])	112.6
C-H	COP(C)(=O)OCc1[c]cc(C)cc1 + hydrogen atom ([H])	112.8

C#Cc1cccnc1OS(C)(=O)=O

bond	radicals formed	bond dissociation enthalpy (kcal/mol)
O-S	C#Cc1cccnc1[O] + C[S](=O)=O	62.4
C-S	C#Cc1cccnc1O[S](=O)=O + methyl radical ([CH3])	78.9
C-O	C#Cc1[c]nccc1 + CS([O])(=O)=O	99.6
C-H	C#Cc1cccnc1OS([CH2])(=O)=O + hydrogen atom ([H])	105.0
C-H	C#Cc1cc[c]nc1OS(C)(=O)=O + hydrogen atom ([H])	109.2
C-H	C#Cc1[c]ccnc1OS(C)(=O)=O + hydrogen atom ([H])	114.2
C-H	C#Cc1c[c]cnc1OS(C)(=O)=O + hydrogen atom ([H])	114.6
C-H	[C]#Cc1cccnc1OS(C)(=O)=O + hydrogen atom ([H])	132.6
C-C	[C]#C + CS(=O)(=O)Oc1[c]cccn1	140.7

C#CN1CCC(N(C)C)CC1

bond	radicals formed	bond dissociation enthalpy (kcal/mol)
C-N	C#CN1CCC([N]C)CC1 + methyl radical ([CH3])	77.1
C-N	C#CN1CC[CH]CC1 + C[N]C	77.9
C-H	C#CN1CCC(N([CH2])C)CC1 + hydrogen atom ([H])	91.4
C-H	C#CN1CC[C](N(C)C)CC1 + hydrogen atom ([H])	91.9
C-H	C#CN1[CH]CC(N(C)C)CC1 + hydrogen atom ([H])	93.3
C-H	C#CN1C[CH]C(N(C)C)CC1 + hydrogen atom ([H])	100.3
C-H	[C]#CN1CCC(N(C)C)CC1 + hydrogen atom ([H])	113.1
C-N	[C]#C + CN(C)C1CC[N]CC1	115.2